# Deprotonation enthalpy by substituent (calculated, gas phase, 298.15 K, machine-learned potential, ±2 kJ/mol)

substituent: molecule, product, deprotonation enthalpy (kJ/mol)
amino: CC(=O)Nc1cccc(N)c1, [CH2-]C(=O)Nc1cccc(N)c1, 1540
formyl: CC(=O)Nc1cccc(C=O)c1, [CH2-]C(=O)Nc1cccc(C=O)c1, 1511
aminomethyl: CC(=O)Nc1cccc(CN)c1, [CH2-]C(=O)Nc1cccc(CN)c1, 1532
methyl: CC(=O)Nc1cccc(C)c1, [CH2-]C(=O)Nc1cccc(C)c1, 1539
cyano: CC(=O)Nc1cccc(C#N)c1, [CH2-]C(=O)Nc1cccc(C#N)c1, 1499
dimethylamino: CC(=O)Nc1cccc(N(C)C)c1, [CH2-]C(=O)Nc1cccc(N(C)C)c1, 1547
carboxy: CC(=O)Nc1cccc(C(=O)O)c1, [CH2-]C(=O)Nc1cccc(C(=O)O)c1, 1519
tert-butyl: CC(=O)Nc1cccc(C(C)(C)C)c1, [CH2-]C(=O)Nc1cccc(C(C)(C)C)c1, 1540
vinyl: C=Cc1cccc(NC(C)=O)c1, C=Cc1cccc(NC([CH2-])=O)c1, 1532
mercapto: CC(=O)Nc1cccc(S)c1, [CH2-]C(=O)Nc1cccc(S)c1, 1523
methylthio: CSc1cccc(NC(C)=O)c1, [CH2-]C(=O)Nc1cccc(SC)c1, 1525
carbamoyl: CC(=O)Nc1cccc(C(N)=O)c1, [CH2-]C(=O)Nc1cccc(C(N)=O)c1, 1510